## Conformers, calculated (gas phase, atoms numbered as in the SMILES, hydrogens last, machine-learned potential, ±0.004 eV)

### C=C[C@H](Cl)COC(F)(F)F

| conformer | shape | energy above the lowest (eV) |
| --- | --- | --- |
| 1 | C1-C2-C3-Cl4 -120°; C2-C3-C5-O6 -66°; C3-C5-O6-C7 173°; C5-O6-C7-F8 178° | 0.000 |
| 2 | C1-C2-C3-Cl4 -118°; C2-C3-C5-O6 -60°; C3-C5-O6-C7 -98°; C5-O6-C7-F8 177° | 0.006 |
| 3 | C1-C2-C3-Cl4 -121°; C2-C3-C5-O6 -174°; C3-C5-O6-C7 -175°; C5-O6-C7-F8 -59° | 0.020 |
| 4 | C1-C2-C3-Cl4 -119°; C2-C3-C5-O6 56°; C3-C5-O6-C7 178°; C5-O6-C7-F8 -180° | 0.028 |
| 5 | C1-C2-C3-Cl4 119°; C2-C3-C5-O6 -172°; C3-C5-O6-C7 -176°; C5-O6-C7-F8 -177° | 0.062 |

### C=C[C@H](Cl)C[S@](C)=O

| conformer | shape | energy above the lowest (eV) |
| --- | --- | --- |
| 1 | C1-C2-C3-Cl4 -121°; C2-C3-C5-S6 -172°; C3-C5-S6-C7 169° | 0.000 |
| 2 | C1-C2-C3-Cl4 3°; C2-C3-C5-S6 -167°; C3-C5-S6-C7 170° | 0.023 |
| 3 | C1-C2-C3-Cl4 122°; C2-C3-C5-S6 -173°; C3-C5-S6-C7 170° | 0.034 |
| 4 | C1-C2-C3-Cl4 -120°; C2-C3-C5-S6 -77°; C3-C5-S6-C7 85° | 0.064 |
| 5 | C1-C2-C3-Cl4 -2°; C2-C3-C5-S6 -77°; C3-C5-S6-C7 177° | 0.068 |

### C=C[C@H](Cl)C[S@@](C)=O

| conformer | shape | energy above the lowest (eV) |
| --- | --- | --- |
| 1 | C1-C2-C3-Cl4 -124°; C2-C3-C5-S6 -65°; C3-C5-S6-C7 -168° | 0.000 |
| 2 | C1-C2-C3-Cl4 -120°; C2-C3-C5-S6 -147°; C3-C5-S6-C7 -69° | 0.062 |
| 3 | C1-C2-C3-Cl4 119°; C2-C3-C5-S6 -73°; C3-C5-S6-C7 -169° | 0.069 |
| 4 | C1-C2-C3-Cl4 -114°; C2-C3-C5-S6 66°; C3-C5-S6-C7 -178° | 0.079 |
| 5 | C1-C2-C3-Cl4 4°; C2-C3-C5-S6 -141°; C3-C5-S6-C7 -67° | 0.079 |

### C=C[C@H](Cl)Cc1ccc(C#N)cc1

| conformer | shape | energy above the lowest (eV) |
| --- | --- | --- |
| 1 | C1-C2-C3-Cl4 -122°; C2-C3-C5-C6 -67°; C3-C5-C6-C7 -82° | 0.000 |
| 2 | C1-C2-C3-Cl4 -118°; C2-C3-C5-C6 -174°; C3-C5-C6-C7 -97° | 0.006 |
| 3 | C1-C2-C3-Cl4 -122°; C2-C3-C5-C6 54°; C3-C5-C6-C7 -90° | 0.015 |
| 4 | C1-C2-C3-Cl4 4°; C2-C3-C5-C6 -171°; C3-C5-C6-C7 -98° | 0.035 |
| 5 | C1-C2-C3-Cl4 5°; C2-C3-C5-C6 62°; C3-C5-C6-C7 -87° | 0.045 |

### C=CC[C@H](C)Cl

| conformer | shape | energy above the lowest (eV) |
| --- | --- | --- |
| 1 | C1-C2-C3-C4 117°; C2-C3-C4-C5 -175° | 0.000 |
| 2 | C1-C2-C3-C4 118°; C2-C3-C4-C5 -65° | 0.004 |
| 3 | C1-C2-C3-C4 -119°; C2-C3-C4-C5 58° | 0.009 |
| 4 | C1-C2-C3-C4 -112°; C2-C3-C4-C5 -64° | 0.017 |
| 5 | C1-C2-C3-C4 116°; C2-C3-C4-C5 56° | 0.047 |

### C=CC[C@H](Cl)C(F)F

| conformer | shape | energy above the lowest (eV) |
| --- | --- | --- |
| 1 | C1-C2-C3-C4 114°; C2-C3-C4-Cl5 62°; C3-C4-C6-F7 -173° | 0.000 |
| 2 | C1-C2-C3-C4 -115°; C2-C3-C4-Cl5 -66°; C3-C4-C6-F7 -66° | 0.001 |
| 3 | C1-C2-C3-C4 -109°; C2-C3-C4-Cl5 68°; C3-C4-C6-F7 -169° | 0.037 |
| 4 | C1-C2-C3-C4 -115°; C2-C3-C4-Cl5 -172°; C3-C4-C6-F7 61° | 0.046 |
| 5 | C1-C2-C3-C4 -117°; C2-C3-C4-Cl5 -65°; C3-C4-C6-F7 61° | 0.059 |